**Computed geometry and vibrations of c1cnnc(/N=N/[C@H]2CCCC[C@H]3COc4nc[nH]c4[C@@H]3C2)c1, C16H20N6O (gas phase, Å, at the energy minimum)**

Frequencies (harmonic, cm-1): 33, 48, 60, 78, 92, 105, 122, 152, 182, 188, 210, 258, 264, 276, 287, 334, 360, 382, 385, 386, 428, 446, 448, 466, 493, 534, 563, 578, 626, 629, 641, 681, 699, 722, 744, 761, 786, 794, 823, 826, 829, 851, 880, 892, 918, 931, 957, 961, 968, 974, 1013, 1031, 1038, 1048, 1066, 1068, 1086, 1088, 1109, 1112, 1124, 1154, 1158, 1166, 1177, 1187, 1196, 1213, 1233, 1241, 1257, 1263, 1275, 1280, 1296, 1303, 1322, 1335, 1344, 1352, 1373, 1380, 1384, 1389, 1393, 1399, 1408, 1413, 1422, 1426, 1465, 1486, 1490, 1492, 1498, 1501, 1506, 1512, 1540, 1576, 1608, 1628, 1657, 2990, 3017, 3022, 3025, 3030, 3035, 3038, 3051, 3056, 3062, 3070, 3074, 3082, 3093, 3109, 3200, 3212, 3223, 3264, 3470
Zero-point energy: 943 kJ/mol
Entropy at 298.15 K (vibrations below 60 cm^-1 counted as 60): 578.4 J/(mol K)
Rotational constants (GHz): 0.410, 0.186, 0.133

43
c1cnnc(/N=N/[C@H]2CCCC[C@H]3COc4nc[nH]c4[C@@H]3C2)c1 C16H20N6O
C -5.356 0.775 2.240
C -5.580 0.739 0.862
N -4.609 0.788 -0.043
N -3.344 0.842 0.369
C -3.077 0.853 1.668
N -1.704 0.959 2.055
N -0.966 0.262 1.338
C 0.461 0.452 1.601
C 1.047 -0.905 2.007
C 2.568 -1.067 1.860
C 3.127 -1.586 0.517
C 3.513 -0.544 -0.545
C 2.419 -0.049 -1.507
C 2.352 -0.876 -2.789
O 1.541 -0.265 -3.791
C 0.342 0.111 -3.274
N -0.735 0.381 -4.057
C -1.688 0.668 -3.188
N -1.267 0.599 -1.901
C 0.066 0.243 -1.942
C 1.040 0.002 -0.844
C 1.033 1.019 0.305
C -4.051 0.852 2.664
H -6.183 0.752 2.934
H -6.579 0.683 0.455
H 0.584 1.178 2.408
H 0.778 -1.064 3.053
H 0.540 -1.694 1.448
H 3.072 -0.133 2.124
H 2.871 -1.787 2.621
H 2.447 -2.333 0.099
H 4.042 -2.129 0.760
H 3.951 0.312 -0.027
H 4.324 -0.958 -1.149
H 2.674 0.969 -1.820
H 1.961 -1.878 -2.575
H 3.340 -0.972 -3.234
H -2.700 0.929 -3.442
H -1.858 0.696 -1.082
H 0.842 -0.986 -0.426
H 0.473 1.914 0.027
H 2.052 1.347 0.519
H -3.765 0.902 3.704